Bonds broken and formed (calculated, gas phase, 298.15 K, bond dissociation enthalpies in kJ/mol, machine-learned potential, ±2 kJ/mol)

CC#CCC(=O)CSC + hydrogen, [H][H] -> C#CCC(=O)CSC + methane, C; broken C-C in CC#CCC(=O)CSC 527.7, H-H in hydrogen, [H][H] 435.4; formed C-H in C#CCC(=O)CSC 559.1, C-H in methane, C 438.0; ΔH 963.1 - 997.1 = -34.0 kJ/mol

NC(=O)c1cnc(Cc2ccccc2)nc1 + hydrogen sulfide, S -> NC(=O)c1cnc(S)nc1 + toluene, Cc1ccccc1; broken C-C in NC(=O)c1cnc(Cc2ccccc2)nc1 380.0, S-H in hydrogen sulfide, S 380.5; formed C-S in NC(=O)c1cnc(S)nc1 368.3, C-H in toluene, Cc1ccccc1 374.7; ΔH 760.5 - 743.0 = 17.5 kJ/mol